Calculated positions (Å), a relaxed molecule. Atoms in no particular order

34
C14H18N2
N -7.354 -1.411 0.991
C 1.320 -0.135 -0.424
H 4.634 0.450 0.676
H 4.680 1.977 -0.204
C -4.071 -1.169 2.194
C -4.772 -1.181 0.989
H 3.670 -0.684 -1.308
H -0.078 -1.821 0.724
C -1.995 -0.930 0.978
H -2.166 -0.832 -1.153
H -4.639 -1.066 -1.150
H 5.709 0.639 -0.716
H 2.080 1.829 -0.545
C 3.615 0.406 -1.241
H 4.786 0.717 -3.045
C -0.489 -0.840 0.973
H -0.138 -0.596 1.987
C 3.808 0.983 -2.643
H 3.042 0.619 -3.327
C -0.306 1.484 0.309
H 3.743 2.072 -2.615
C -2.705 -0.938 -0.222
C 2.268 0.772 -0.694
H -1.359 1.557 0.574
H 0.297 1.864 1.143
H 1.537 -1.189 -0.566
H -2.144 -1.023 3.115
C -2.689 -1.040 2.180
C -4.086 -1.061 -0.222
C -6.201 -1.308 0.993
H -4.608 -1.254 3.128
N 0.010 0.108 -0.007
C 4.727 0.892 -0.314
H -0.126 2.110 -0.563

Bonds of each atom but hydrogen, with their lengths:
N1: C30 1.158
C2: C23 1.339, H26 1.085, N32 1.396
C5: C6 1.394, C28 1.388, H31 1.081
C6: C5 1.394, C29 1.397, C30 1.435
C9: C16 1.509, C22 1.394, C28 1.392
C14: H7 1.093, C18 1.528, C23 1.499, C33 1.527
C16: H8 1.092, C9 1.509, H17 1.100, N32 1.452
C18: C14 1.528, H15 1.090, H19 1.090, H21 1.091
C20: H24 1.088, H25 1.097, N32 1.447, H34 1.088
C22: C9 1.394, H10 1.081, C29 1.386
C23: C2 1.339, H13 1.084, C14 1.499
C28: C5 1.388, C9 1.392, H27 1.082
C29: C6 1.397, H11 1.080, C22 1.386
C30: N1 1.158, C6 1.435
N32: C2 1.396, C16 1.452, C20 1.447
C33: H3 1.088, H4 1.092, H12 1.091, C14 1.527

Double bond: C2=C23
Triple bond: N1#C30
Aromatic bonds: C5:C6, C5:C28, C6:C29, C9:C22, C9:C28, C22:C29

C23=C2 E: C14 and N32 on opposite sides

SMILES: CC(C)/C=C/N(C)Cc1ccc(C#N)cc1

Atoms in the order of the SMILES: C33, C14, C18, C23, C2, N32, C20, C16, C9, C28, C5, C6, C30, N1, C29, C22